Reaction thermochemistry, calculated (isolated molecules, 298.15 K, machine-learned potential, ±0.7 kcal/mol):

reaction: type | ΔH (kcal/mol) | ΔG (kcal/mol)
- FC(F)(F)C1C=CCCC1(Cl)C1CO1 + Cl → FC(F)(F)C1C=CCCC1C1CO1 + ClCl: reverse of the chlorination of a saturated carbon | 27.6 | 26.2
- OC1CCCC(C2CO2)C1C(F)(F)F → FC(F)(F)C1C=CCCC1C1CO1 + O: reverse of the addition of water to the C=C bond | 9.3 | -2.6
- CC1C=CCCC1C1CO1 + FC(F)F → FC(F)(F)C1C=CCCC1C1CO1 + C: reverse of the exchange of groups with methane | -8.2 | -6.2
- FC(F)(F)C1C(Br)CCCC1C1CO1 → FC(F)(F)C1C=CCCC1C1CO1 + Br: reverse of the addition of hydrogen bromide to the C=C bond | 13.5 | 2.0
- FC(F)(F)C1CC(Br)CCC1C1CO1 → FC(F)(F)C1C=CCCC1C1CO1 + Br: reverse of the addition of hydrogen bromide to the C=C bond | 16.6 | 5.3
- FC(F)(F)C1C(Cl)CCCC1C1CO1 → FC(F)(F)C1C=CCCC1C1CO1 + Cl: reverse of the addition of hydrogen chloride to the C=C bond | 13.3 | 1.9
- FC(F)(F)C1C(Br)C(Br)CCC1C1CO1 → FC(F)(F)C1C=CCCC1C1CO1 + BrBr: reverse of the addition of bromine to the C=C bond | 24.8 | 12.6
- FC(F)(F)C1CC(Cl)CCC1C1CO1 → FC(F)(F)C1C=CCCC1C1CO1 + Cl: reverse of the addition of hydrogen chloride to the C=C bond | 16.0 | 5.0
- C=C(Cl)COC=CO + Br → C=C(Br)COC=CO + Cl: reverse of the exchange of bromine for chlorine | -1.1 | -1.0
- C=C(Br)C(Cl)OC=CO + Cl → C=C(Br)COC=CO + ClCl: reverse of the chlorination of a saturated carbon | 29.8 | 28.7
- OC=COCC1(Br)CC=CCC1 → C=C(Br)COC=CO + C=CC=C: reverse of the Diels-Alder reaction with 1,3-butadiene | 43.4 | 28.0
- C=C(Br)COCCO → C=C(Br)COC=CO + [H][H]: reverse of the hydrogenation of the C=C bond | 25.3 | 16.5
- C=C(Br)COC(Br)C(O)Br → C=C(Br)COC=CO + BrBr: reverse of the addition of bromine to the C=C bond | 29.6 | 17.4
- CC(Cl)(Br)COC=CO → C=C(Br)COC=CO + Cl: reverse of the addition of hydrogen chloride to the C=C bond | 15.5 | 4.3
- C=C(Br)COC(O)CO → C=C(Br)COC=CO + O: reverse of the addition of water to the C=C bond | 15.8 | 4.0
- C=C(C)Br + COC=CO → C=C(Br)COC=CO + C: reverse of the exchange of groups with methane | -3.6 | -1.0
- CN(C)C(CCl)COC=CBr → C=C(COC=CBr)N(C)C + Cl: reverse of the addition of hydrogen chloride to the C=C bond | 7.1 | -3.7
- C=C(COC1CC=CCC1Br)N(C)C → C=C(COC=CBr)N(C)C + C=CC=C: reverse of the Diels-Alder reaction with 1,3-butadiene | 43.2 | 27.8
- C=C(COC=CBr)N(C)CCl + Cl → C=C(COC=CBr)N(C)C + ClCl: reverse of the chlorination of a saturated carbon | 32.9 | 32.1
- C=CN(C)C + CCOC=CBr → C=C(COC=CBr)N(C)C + C: reverse of the exchange of groups with methane | -3.4 | -0.7
- C=C(COC(Br)CBr)N(C)C → C=C(COC=CBr)N(C)C + Br: reverse of the addition of hydrogen bromide to the C=C bond | 19.9 | 9.1
- C=C(COC(Br)C(Br)Br)N(C)C → C=C(COC=CBr)N(C)C + BrBr: reverse of the addition of bromine to the C=C bond | 26.7 | 14.5
- C=C(COCCBr)N(C)C → C=C(COC=CBr)N(C)C + [H][H]: reverse of the hydrogenation of the C=C bond | 28.6 | 19.7
- CN(C)C(C)(Br)COC=CBr → C=C(COC=CBr)N(C)C + Br: reverse of the addition of hydrogen bromide to the C=C bond | 19.4 | 8.8
- N#CC(O)c1cccc(C(=O)O)n1 → O=Cc1cccc(C(=O)O)n1 + C#N: reverse of the addition of hydrogen cyanide to the carbonyl group | 9.8 | -1.1
- COC(=O)c1cccc(C=O)n1 + O → O=Cc1cccc(C(=O)O)n1 + CO: reverse of the esterification with methanol | 2.8 | 1.9
- COC(O)c1cccc(C(=O)O)n1 → O=Cc1cccc(C(=O)O)n1 + CO: reverse of the addition of methanol to the carbonyl group | 10.2 | -2.4
- O=Cc1cc(Cl)cc(C(=O)O)n1 + Cl → O=Cc1cccc(C(=O)O)n1 + ClCl: reverse of the chlorination of the aromatic ring | 27.7 | 27.3
- O=C(O)c1cccc(C(O)O)n1 → O=Cc1cccc(C(=O)O)n1 + O: reverse of the hydration of the carbonyl group | 5.0 | -6.2
- O=Cc1ccccn1 + O=C=O → O=Cc1cccc(C(=O)O)n1: reverse of the loss of carbon dioxide | 4.3 | 15.3
- O=C(O)c1cccc(C(=O)O)n1 + O → O=Cc1cccc(C(=O)O)n1 + OO: reverse of the oxidation of the C(=O)-H group with hydrogen peroxide | 85.6 | 84.1
- C#CCNC(=O)O + O=C(O)CO → C#CCNC(=O)OCC(=O)O + O: reverse of the hydrolysis of the C(=O)-O bond | -1.0 | 1.0
- C#CCNC(=O)OC + O=C=O → C#CCNC(=O)OCC(=O)O: reverse of the loss of carbon dioxide | 7.4 | 18.7
- C#CCNC(=O)OC + CC(=O)O → C#CCNC(=O)OCC(=O)O + C: reverse of the exchange of groups with methane | -1.7 | 1.7
- C=CCNC(=O)OCC(=O)O → C#CCNC(=O)OCC(=O)O + [H][H]: reverse of the hydrogenation of the C#C bond to C=C | 43.4 | 34.0
- C#CC + CNC(=O)OCC(=O)O → C#CCNC(=O)OCC(=O)O + C: reverse of the exchange of groups with methane | -0.6 | 1.5
- C#CCNC(=O)OCC(=O)OC + O → C#CCNC(=O)OCC(=O)O + CO: reverse of the esterification with methanol | 5.2 | 3.8
- C#CC(Cl)NC(=O)OCC(=O)O + Cl → C#CCNC(=O)OCC(=O)O + ClCl: reverse of the chlorination of a saturated carbon | 27.8 | 26.8
- C#CCNC(=O)OC(Cl)C(=O)O + Cl → C#CCNC(=O)OCC(=O)O + ClCl: reverse of the chlorination of a saturated carbon | 24.4 | 23.9
- CC(=NO)c1ccc(CO)s1 + O → CC(=O)c1ccc(CO)s1 + NO: reverse of the oxime formation | 10.2 | 9.0
- CC(=O)c1ccc(C=O)s1 + [H][H] → CC(=O)c1ccc(CO)s1: reverse of the loss of hydrogen from the alcohol | -14.6 | -6.3
- CC(O)(C#N)c1ccc(CO)s1 → CC(=O)c1ccc(CO)s1 + C#N: reverse of the addition of hydrogen cyanide to the carbonyl group | 6.3 | -5.3
- CC(=O)c1sc(CO)cc1[N+](=O)[O-] + O → CC(=O)c1ccc(CO)s1 + O[N+](=O)[O-]: reverse of the nitration of the aromatic ring with nitric acid | 22.5 | 20.8
- CC(=O)c1cc([N+](=O)[O-])c(CO)s1 + O → CC(=O)c1ccc(CO)s1 + O[N+](=O)[O-]: reverse of the nitration of the aromatic ring with nitric acid | 29.8 | 27.7
- CC(=O)c1cc(Cl)c(CO)s1 + Cl → CC(=O)c1ccc(CO)s1 + ClCl: reverse of the chlorination of the aromatic ring | 28.1 | 27.5
- CC(O)c1ccc(CO)s1 → CC(=O)c1ccc(CO)s1 + [H][H]: reverse of the hydrogenation of the C=O bond | 10.6 | 1.7
- CC(O)(O)c1ccc(CO)s1 → CC(=O)c1ccc(CO)s1 + O: reverse of the hydration of the carbonyl group | 1.5 | -10.4